**Geometry of CC(=O)[C@@H]1NCC[C@H]1N(CNN)c1ccco1, C11H18N4O2 (computed, isolated molecules, Å, at the energy minimum)**

Rotational constants (GHz): 0.556, 0.468, 0.291

35
CC(=O)[C@@H]1NCC[C@H]1N(CNN)c1ccco1 C11H18N4O2
H -3.4276 0.8959 2.4618
H -1.1861 1.9349 -2.4497
O 1.0574 -2.1539 2.7387
H 2.7558 1.0413 1.2329
C -3.0548 0.7436 1.4671
H 0.2567 3.2512 -1.3562
C -1.4175 0.6198 0.0122
H -1.0564 -3.3629 0.9909
H 2.7766 -1.7935 1.3876
N 0.6234 2.8038 -2.1896
H -2.6495 0.0937 -1.7187
C 0.8940 0.1863 0.5626
H 0.5235 -1.7388 -0.4018
N 2.4510 -1.6940 0.4313
H 2.3214 1.5246 -0.4075
H -0.4543 -0.2912 -2.1778
C -1.0221 -2.4715 1.6203
H -4.6766 0.2739 0.1095
H -1.4095 -2.7088 2.6062
H 0.5794 0.4849 1.5590
H 1.1810 0.3478 -1.9458
H 3.0127 -0.6372 -1.2804
C 1.0339 -1.3832 0.4981
O -1.6970 0.8753 1.3156
C 0.1265 0.5540 -1.7958
C -2.5641 0.3437 -0.6769
C 3.0909 -0.5380 -0.1956
C -3.6275 0.4330 0.2847
H 4.1492 -0.5138 0.0540
H 0.6199 3.4752 -2.9434
N -0.0957 0.7402 -0.3624
H -1.6398 -1.7148 1.1368
C 0.4077 -2.0252 1.7228
C 2.3234 0.6933 0.2959
N -0.2061 1.7103 -2.5870